**Geometry, calculated (gas phase, Å, at the energy minimum)**

N#Cc1cc(C(=O)CCl)cc(C(F)(F)[N+](=O)[O-])c1, C10H5ClF2N2O3

23
N#Cc1cc(C(=O)CCl)cc(C(F)(F)[N+](=O)[O-])c1
C 1.1904 1.3266 -0.7347
F -0.8432 2.1169 2.0823
C 1.7365 0.1991 -1.3522
O 0.1480 -3.5519 -0.5078
H -1.5915 -3.8893 1.1983
Cl -0.6363 -2.4667 2.8151
F 0.3372 3.4180 0.8202
O -1.5888 3.5506 -0.8375
H -1.1007 -0.2055 1.2374
H 1.6690 -1.9471 -1.5315
C -1.3124 -2.8425 1.2103
C 0.2307 -1.2281 -0.1207
C 0.1740 1.1556 0.1926
N 3.6493 0.4929 -3.0777
H -2.1867 -2.2134 1.0618
C 1.2577 -1.0717 -1.0502
O -2.7315 2.1232 0.3509
N -1.7259 2.7339 0.0477
C 2.7956 0.3591 -2.3077
C -0.2649 -2.6164 0.1386
C -0.3132 -0.1102 0.5046
C -0.4520 2.3536 0.8352
H 1.5587 2.3130 -0.9750

Rotational constants (GHz): 0.410, 0.303, 0.201

C[S@](=O)CC(=O)NCOC(F)(F)F, C5H8F3NO3S

21
C[S@](=O)CC(=O)NCOC(F)(F)F
H 0.6492 0.3604 -1.4321
C -0.9813 -1.5225 -1.6713
H 0.5929 -1.3629 0.7452
H 1.5888 -2.8366 0.6150
N -0.2146 0.6722 -0.9941
C -1.1843 -0.2805 -0.8306
H 0.4228 2.5729 -0.5230
C 0.5182 2.2135 2.1062
O 0.4768 1.3121 1.1187
C 0.6516 -2.3670 0.3288
O -2.1334 -0.1581 -0.0855
F 1.1767 3.3263 1.7529
H -1.0356 -1.2923 -2.7351
H -0.1893 -2.9774 0.6539
H -1.1779 2.0884 0.1377
F -0.6977 2.6024 2.5013
S 0.6544 -2.2869 -1.4641
O 1.6517 -1.2478 -1.8502
H -1.7404 -2.2566 -1.4124
C -0.1685 1.7664 -0.1000
F 1.1397 1.6741 3.1390

Rotational constants (GHz): 1.288, 0.354, 0.331

C[C@H](CC(C)(C)C)N=O, C7H15NO

24
C[C@H](CC(C)(C)C)N=O
C 1.5510 -1.7018 0.6096
H 2.5514 -1.8810 0.2134
H 1.8598 -0.9222 -1.9801
H 2.7763 0.5638 -0.1230
N -0.9418 2.0287 0.8793
H 1.7370 1.0055 1.2353
H -3.3681 1.5587 -0.0043
C 0.9020 -0.5068 -0.0861
H -1.0861 -1.2530 0.2123
C -1.3171 0.8596 0.0305
H -1.1368 1.1307 -1.0108
H 0.2766 -1.6822 -1.8012
H 1.3793 1.5995 -0.3886
H 1.6379 -1.5274 1.6828
H 0.4013 0.0485 -2.1363
O -0.8165 3.0576 0.2602
C -2.8090 0.6691 0.2802
C 1.7426 0.7412 0.1768
H 0.9614 -2.6077 0.4597
H -2.9937 0.4623 1.3341
H -3.1704 -0.1734 -0.3066
C -0.5182 -0.3574 0.4790
C 0.8518 -0.7795 -1.5884
H -0.4706 -0.3329 1.5721

Rotational constants (GHz): 2.417, 1.049, 0.900

C=C(C)CO[SiH2]c1ccco1, C8H12O2Si

23
C=C(C)CO[SiH2]c1ccco1
H -0.7753 -3.5675 1.7624
H -1.4958 2.1019 -2.5889
C -0.1679 0.7031 -1.6608
C 0.9937 -2.4792 1.1206
C 0.2808 -0.5019 -2.0152
H 1.8397 1.7108 2.1263
H 1.6881 1.2000 -0.7225
C 0.3110 -0.4595 1.6661
C 0.7157 1.6618 -0.9161
C -0.6896 -1.3277 1.9957
H 1.7174 -3.1691 0.7265
O 0.0988 2.0907 0.2986
Si 0.4558 1.3847 1.7305
C -0.2479 -2.6383 1.6424
H -2.1115 0.4430 -2.5297
C -1.5450 1.1944 -1.9843
H 0.8809 2.5602 -1.5139
H -1.6329 -1.0557 2.4373
H -2.0825 1.4490 -1.0715
H 1.2766 -0.8291 -1.7493
H -0.5288 1.8924 2.6952
O 1.3580 -1.1762 1.1270
H -0.3392 -1.1878 -2.5765

Rotational constants (GHz): 1.324, 0.769, 0.600

FC(F)(F)OCc1ccccc1, C8H7F3O

19
FC(F)(F)OCc1ccccc1
C 0.2496 -1.1157 0.7073
H 1.2183 -1.2094 1.1957
C 0.2683 1.9953 -2.2335
F -1.7961 -1.1758 3.5302
H -1.2368 0.8396 -3.2367
H 1.7717 1.1172 0.6740
H -0.0339 -2.0724 0.2721
C -0.5794 0.9028 -2.3816
F 0.2633 -1.7965 3.3945
H 0.2694 2.7823 -2.9739
C 0.2670 -0.0368 -0.3262
C 1.1153 2.0736 -1.1331
F -1.2418 -2.8406 2.2788
O -0.7362 -0.7496 1.7017
H 1.7758 2.9207 -1.0168
H -1.2382 -0.9605 -1.5416
C -0.5790 -0.1097 -1.4300
C 1.1136 1.0597 -0.1830
C -0.8711 -1.6243 2.7022

Rotational constants (GHz): 2.534, 0.424, 0.402